**Calculated conformers (isolated molecules, atoms numbered as in the SMILES, hydrogens last, from a machine-learned potential, ±0.004 eV)**

**CC[C@H]1C=C1C(=O)OC**

conformer: shape, relative energy (eV)
1: C1-C2-C3-C4 -146°; C4-C5-C6-O7 170°; C5-C6-O8-C9 180°, 0.000
2: C1-C2-C3-C4 -149°; C4-C5-C6-O7 -2°; C5-C6-O8-C9 -180°, 0.004
3: C1-C2-C3-C4 85°; C4-C5-C6-O7 -3°; C5-C6-O8-C9 -180°, 0.015

**CC[C@H]1C=C1CCO**

1: C1-C2-C3-C4 -30°; C4-C5-C6-C7 10°; C5-C6-C7-O8 63°; C6-C7-O8-H20 -54°, 0.000
2: C1-C2-C3-C4 81°; C4-C5-C6-C7 125°; C5-C6-C7-O8 66°; C6-C7-O8-H20 -60°, 0.009

**CC[C@H]1C=C1Cc1ccccc1**

1: C1-C2-C3-C4 -150°; C4-C5-C6-C7 124°; C5-C6-C7-C8 -60°, 0.000
2: C1-C2-C3-C4 84°; C4-C5-C6-C7 119°; C5-C6-C7-C8 89°, 0.027
3: C1-C2-C3-C4 -148°; C4-C5-C6-C7 -1°; C5-C6-C7-C8 -89°, 0.034
4: C1-C2-C3-C4 -30°; C4-C5-C6-C7 2°; C5-C6-C7-C8 -91°, 0.034
5: C1-C2-C3-C4 -149°; C4-C5-C6-C7 -119°; C5-C6-C7-C8 -96°, 0.035

**CC[C@H]1C=C1c1ccc(C)cc1**

1: C1-C2-C3-C4 -30°; C4-C5-C6-C7 180°, 0.000
2: C1-C2-C3-C4 84°; C4-C5-C6-C7 0°, 0.004

**CC[C@H]1C=C1c1ccco1**

1: C1-C2-C3-C4 -150°; C4-C5-C6-C7 -180°, 0.000
2: C1-C2-C3-C4 -32°; C4-C5-C6-C7 178°, 0.002
3: C1-C2-C3-C4 87°; C4-C5-C6-C7 -179°, 0.007
4: C1-C2-C3-C4 -150°; C4-C5-C6-C7 -2°, 0.033
5: C1-C2-C3-C4 -32°; C4-C5-C6-C7 -2°, 0.037

**CN(C)C1=C[C@H]1C(F)(F)F**

1: C1-N2-C4-C5 -17°; C5-C6-C7-F8 -86°, 0.000
2: C1-N2-C4-C5 162°; C5-C6-C7-F8 150°, 0.024